## Molecules in contact (computed, isolated molecules, best geometry found, against the relaxed molecules far apart, machine-learned potential, ±0.1 kcal/mol)

| pair | energy gained on contact (kcal/mol) | closest contact |
| --- | --- | --- |
| chlorobenzene, Clc1ccccc1 with cyclopentane, C1CCCC1 | 3.3 | C···H 2.88 Å |
| NCCC(O)O with methanethiol, CS | 3.7 | H···H 2.28 Å |
| ClC1CC1 with acetonitrile, CC#N | 4.0 | Cl···H 2.81 Å |
| N#CC/C=N/O with acetylene, C#C | 4.2 | H···C 2.27 Å |
| CO[C@@H](C)CN with fluoroform, FC(F)F | 4.5 | O···H 2.18 Å |
| CC[C@@H](Br)CCl with methanol, CO | 4.5 | H···O 2.41 Å |
| C=CN(C)CBr with hydrogen bromide, Br | 5.1 | N···H 1.88 Å |
| C#CCC(=O)F with trimethylamine, CN(C)C | 7.1 | H···H 2.65 Å |
| CSSCO with pyridine, c1ccncc1 | 10.2 | H···N 1.85 Å |
| methylammonium, C[NH3+] with chloroform, ClC(Cl)Cl | 12.2 | H···Cl 2.42 Å |
| COC(=S)CN with hydrogen fluoride, F | 12.3 | N···H 1.68 Å |
| CC(=N)C(N)=O with OC=O | 15.8 | O···H 1.65 Å |